Calculated positions (Å), relaxed molecules. Atoms in the order of the SMILES, hydrogens last

| atom | x (Å) | y (Å) | z (Å) |
| --- | --- | --- | --- |
| O1 | -1.406 | 2.743 | 2.156 |
| N2 | -1.708 | 3.338 | 1.132 |
| O3 | -2.304 | 4.408 | 1.086 |
| C4 | -1.351 | 2.761 | -0.150 |
| C5 | -0.673 | 1.611 | -0.211 |
| C6 | -0.278 | 1.021 | -1.472 |
| C7 | 0.315 | -0.178 | -1.621 |
| C8 | 0.609 | -1.157 | -0.566 |
| C9 | 1.802 | -1.879 | -0.610 |
| C10 | 2.079 | -2.797 | 0.394 |
| N11 | 1.253 | -3.056 | 1.411 |
| C12 | 0.101 | -2.384 | 1.434 |
| C13 | -0.266 | -1.440 | 0.483 |
| H14 | -1.690 | 3.359 | -0.980 |
| H15 | -0.400 | 1.136 | 0.720 |
| H16 | -0.441 | 1.620 | -2.360 |
| H17 | 0.640 | -0.454 | -2.618 |
| H18 | 2.513 | -1.721 | -1.410 |
| H19 | 3.005 | -3.356 | 0.380 |
| H20 | -0.568 | -2.614 | 2.253 |
| H21 | -1.233 | -0.961 | 0.548 |

Bonds of each atom but hydrogen, with their lengths:
O1: N2 1.222
N2: O1 1.222, O3 1.226, C4 1.450
O3: N2 1.226
C4: N2 1.450, C5 1.336, H14 1.078
C5: C4 1.336, C6 1.447, H15 1.080
C6: C5 1.447, C7 1.346, H16 1.083
C7: C6 1.346, C8 1.469, H17 1.084
C8: C7 1.469, C9 1.395, C13 1.395
C9: C8 1.395, C10 1.388, H18 1.082
C10: C9 1.388, N11 1.336, H19 1.082
N11: C10 1.336, C12 1.334
C12: N11 1.334, C13 1.389, H20 1.082
C13: C8 1.395, C12 1.389, H21 1.081

Double bonds: O1=N2, C4=C5, C6=C7
Aromatic bonds: C8:C9, C8:C13, C9:C10, C10:N11, N11:C12, C12:C13

SMILES: O=[N+]([O-])/C=C/C=C\c1ccncc1

| atom | x (Å) | y (Å) | z (Å) |
| --- | --- | --- | --- |
| O1 | -5.196 | -1.400 | -0.868 |
| C2 | -4.085 | -1.614 | -0.608 |
| C3 | -2.822 | -1.857 | -0.309 |
| C4 | -1.820 | -0.807 | -0.254 |
| C5 | -0.530 | -1.037 | 0.045 |
| C6 | 0.531 | -0.033 | 0.121 |
| C7 | 0.297 | 1.343 | -0.001 |
| C8 | 1.343 | 2.250 | 0.072 |
| C9 | 2.650 | 1.808 | 0.270 |
| C10 | 2.897 | 0.447 | 0.398 |
| C11 | 1.847 | -0.461 | 0.324 |
| H12 | -2.573 | -2.887 | -0.102 |
| H13 | -2.158 | 0.196 | -0.475 |
| H14 | -0.224 | -2.058 | 0.248 |
| H15 | -0.709 | 1.712 | -0.145 |
| H16 | 1.139 | 3.308 | -0.021 |
| H17 | 3.462 | 2.519 | 0.329 |
| H18 | 3.905 | 0.091 | 0.554 |
| H19 | 2.045 | -1.520 | 0.423 |

Bonds of each atom but hydrogen, with their lengths:
O1: C2 1.161
C2: O1 1.161, C3 1.320
C3: C2 1.320, C4 1.452, H12 1.080
C4: C3 1.452, C5 1.344, H13 1.081
C5: C4 1.344, C6 1.463, H14 1.085
C6: C5 1.463, C7 1.401, C11 1.399
C7: C6 1.401, C8 1.386, H15 1.081
C8: C7 1.386, C9 1.394, H16 1.081
C9: C8 1.394, C10 1.389, H17 1.081
C10: C9 1.389, C11 1.390, H18 1.080
C11: C6 1.399, C10 1.390, H19 1.082

Double bonds: O1=C2, C2=C3, C4=C5
Aromatic bonds: C6:C7, C6:C11, C7:C8, C8:C9, C9:C10, C10:C11

SMILES: O=C=C/C=C/c1ccccc1